## Calculated conformers (gas phase, atoms numbered as in the SMILES, hydrogens last, ±0.004 eV)

### O=S(=O)(c1cccc2conc12)N(B(O)O)c1ncsn1

conformer: shape | ΔE (eV)
1: O1-S2-C4-C5 135°; O1-S2-N13-B14 8°; S2-N13-B14-O15 -147°; N13-B14-O15-H26 5°; N13-B14-O16-H27 7°; hydrogen bond O15-H···N21 1.93 Å; hydrogen bond O16-H···N11 1.98 Å | 0.000
2: O1-S2-C4-C5 -114°; O1-S2-N13-B14 -5°; S2-N13-B14-O15 -5°; N13-B14-O15-H26 0°; N13-B14-O16-H27 -10°; hydrogen bond O15-H···O1 1.82 Å; hydrogen bond O16-H···N18 1.84 Å | 0.010
3: O1-S2-C4-C5 130°; O1-S2-N13-B14 -175°; S2-N13-B14-O15 26°; N13-B14-O15-H26 5°; N13-B14-O16-H27 10°; hydrogen bond O15-H···O3 1.87 Å; hydrogen bond O16-H···N18 1.88 Å | 0.097
4: O1-S2-C4-C5 13°; O1-S2-N13-B14 65°; S2-N13-B14-O15 165°; N13-B14-O15-H26 -9°; N13-B14-O16-H27 177°; hydrogen bond O15-H···N21 1.92 Å | 0.222

### O=S(=O)(c1ccccc1)[C@@H](Oc1ccccc1)C1CCCCCC1

1: O1-S2-C4-C5 -168°; O1-S2-C10-O11 -175°; S2-C10-O11-C12 -106°; C10-O11-C12-C13 37°; S2-C10-C18-C19 -85° | 0.000
2: O1-S2-C4-C5 163°; O1-S2-C10-O11 173°; S2-C10-O11-C12 -102°; C10-O11-C12-C13 -177°; S2-C10-C18-C19 -78° | 0.028
3: O1-S2-C4-C5 22°; O1-S2-C10-O11 -43°; S2-C10-O11-C12 -87°; C10-O11-C12-C13 154°; S2-C10-C18-C19 161° | 0.032
4: O1-S2-C4-C5 -162°; O1-S2-C10-O11 -171°; S2-C10-O11-C12 -106°; C10-O11-C12-C13 31°; S2-C10-C18-C19 75° | 0.035
5: O1-S2-C4-C5 151°; O1-S2-C10-O11 53°; S2-C10-O11-C12 -108°; C10-O11-C12-C13 -148°; S2-C10-C18-C19 -174° | 0.052